Conformers of CCO/C(=N/O)c1nnccc1Br (calculated, gas phase, atoms numbered as in the SMILES, hydrogens last, ±0.4 kJ/mol)

| conformer | shape | ΔE (kJ/mol) |
| --- | --- | --- |
| 1 | C1-C2-O3-C4 -180°; C2-O3-C4-N5 -1°; C4-N5-O6-H19 180°; O3-C4-C7-N8 -77° | 0.00 |
| 2 | C1-C2-O3-C4 -79°; C2-O3-C4-N5 -4°; C4-N5-O6-H19 -180°; O3-C4-C7-N8 -79° | 3.28 |